Electron affinities of radicals, computed (gas phase, 298.15 K, ±2 kJ/mol)

radical: anion, electron affinity (kJ/mol)
[NH]CCC=CC(=O)CBr: [NH-]CCC=CC(=O)CBr, 134.0
NCCC=CC(=O)[CH]Br: NCCC=CC(=O)[CH-]Br, 214.9